Distorted molecules: computed forces (kcal/mol/Å, ±0.2) and positions (Å); atoms in the order of the SMILES, hydrogens last

CC(C)C/C=C\COP(=O)(O)O

Energy above the relaxed shape: 61.0 kcal/mol

| atom | Fx (kcal/mol/Å) | Fy (kcal/mol/Å) | Fz (kcal/mol/Å) | x (Å) | y (Å) | z (Å) |
| --- | --- | --- | --- | --- | --- | --- |
| C1 | 20.0 | -83.6 | -20.6 | -0.370 | 3.164 | -0.144 |
| C2 | -16.9 | 71.0 | -30.3 | 0.614 | 2.023 | 0.384 |
| C3 | -62.8 | -48.5 | 92.5 | 0.028 | 1.320 | 1.500 |
| C4 | -75.2 | -154.5 | 114.4 | 0.968 | 1.193 | -0.789 |
| C5 | 27.2 | 207.9 | -4.9 | 1.965 | 0.102 | -0.350 |
| C6 | -45.2 | -227.6 | -22.0 | 1.936 | -1.118 | -0.480 |
| C7 | 76.7 | 2.9 | 73.7 | 0.710 | -1.964 | -1.068 |
| O8 | 39.8 | 20.0 | -10.7 | -0.060 | -2.540 | 0.052 |
| P9 | -65.1 | -162.1 | 60.9 | -1.540 | -2.205 | 0.001 |
| O10 | -19.7 | 82.7 | -17.7 | -2.077 | -0.963 | -0.380 |
| O11 | 98.0 | 20.2 | 59.1 | -2.073 | -3.445 | -0.970 |
| O12 | 25.4 | 31.2 | -75.2 | -2.048 | -2.788 | 1.559 |
| H13 | -15.8 | 47.7 | 51.3 | -0.575 | 3.814 | 0.605 |
| H14 | 3.6 | 7.4 | -1.0 | -1.290 | 2.642 | -0.441 |
| H15 | 6.5 | 8.2 | -13.9 | 0.050 | 3.672 | -0.982 |
| H16 | 21.3 | 16.3 | 6.3 | 1.503 | 2.489 | 0.738 |
| H17 | 21.0 | -23.1 | -45.5 | -0.302 | 1.983 | 2.426 |
| H18 | 18.4 | 20.9 | -6.0 | -0.921 | 0.742 | 1.264 |
| H19 | 0.8 | 21.7 | -8.9 | 0.637 | 0.484 | 1.936 |
| H20 | 29.1 | 24.3 | -14.3 | -0.009 | 0.625 | -0.998 |
| H21 | 47.4 | 74.0 | -110.5 | 1.335 | 1.728 | -1.497 |
| H22 | -10.6 | -4.4 | 5.8 | 2.918 | 0.546 | -0.015 |
| H23 | -4.0 | 12.0 | -5.1 | 2.722 | -1.791 | -0.110 |
| H24 | 5.8 | -14.6 | -17.3 | 1.088 | -2.808 | -1.580 |
| H25 | -41.9 | 31.7 | -37.9 | 0.145 | -1.336 | -1.636 |
| H26 | -81.0 | 16.7 | -28.8 | -2.903 | -3.301 | -1.287 |
| H27 | -3.0 | 1.7 | 6.8 | -2.149 | -1.986 | 2.076 |

Bond to hydrogen, length, relaxed length, force on H away from its neighbour:
C1–H13 1.013 1.091 71.8
C1–H14 1.099 1.091 -6.3
C1–H15 1.066 1.090 17.4
C2–H16 1.064 1.097 27.0
C3–H17 1.186 1.090 -54.3
C3–H18 1.136 1.092 -24.8
C3–H19 1.122 1.090 -19.2
C4–H20 1.149 1.090 -34.1
C4–H21 0.960 1.094 140.8
C5–H22 1.103 1.087 -9.2
C6–H23 1.099 1.082 -11.9
C7–H24 1.057 1.087 22.1
C7–H25 1.018 1.087 64.0
O11–H26 0.900 0.961 87.5
O12–H27 0.960 0.959 5.4

Fc1ccc(/C=C/C=N/C2CC2)cc1

Energy above the relaxed shape: 15.7 kcal/mol

| atom | Fx (kcal/mol/Å) | Fy (kcal/mol/Å) | Fz (kcal/mol/Å) | x (Å) | y (Å) | z (Å) |
| --- | --- | --- | --- | --- | --- | --- |
| F1 | -1.0 | -0.2 | 1.3 | -0.965 | 5.489 | -2.948 |
| C2 | -1.3 | -8.1 | 7.0 | -0.896 | 4.375 | -2.202 |
| C3 | -0.3 | 0.0 | 0.6 | 0.069 | 3.428 | -2.505 |
| C4 | -7.5 | 6.7 | 2.8 | 0.138 | 2.278 | -1.734 |
| C5 | -42.7 | 15.9 | 32.6 | -0.746 | 2.067 | -0.669 |
| C6 | 3.5 | -2.6 | -1.9 | -0.711 | 0.866 | 0.165 |
| C7 | 0.6 | -2.0 | 0.8 | 0.126 | -0.177 | 0.039 |
| C8 | 0.1 | 0.1 | -0.2 | 0.057 | -1.325 | 0.922 |
| N9 | 0.2 | -0.4 | 0.2 | 0.853 | -2.315 | 0.782 |
| C10 | 0.6 | -0.5 | -0.5 | 0.705 | -3.399 | 1.686 |
| C11 | -0.8 | -0.1 | 0.4 | 1.965 | -4.131 | 2.062 |
| C12 | -0.2 | 0.0 | 0.5 | 0.983 | -4.770 | 1.128 |
| C13 | 163.6 | 37.6 | -196.5 | -1.786 | 3.032 | -0.301 |
| C14 | -19.9 | -30.1 | 42.8 | -1.788 | 4.209 | -1.160 |
| H15 | 0.5 | -0.1 | -0.4 | 0.745 | 3.601 | -3.328 |
| H16 | -1.0 | -0.5 | 1.3 | 0.891 | 1.539 | -1.968 |
| H17 | 0.5 | -0.4 | -0.2 | -1.449 | 0.831 | 0.961 |
| H18 | 0.0 | 0.0 | 0.0 | 0.887 | -0.218 | -0.729 |
| H19 | 0.0 | 0.1 | 0.0 | -0.707 | -1.307 | 1.707 |
| H20 | -0.2 | 0.1 | 0.2 | -0.071 | -3.314 | 2.441 |
| H21 | 0.4 | 0.2 | -0.1 | 2.877 | -3.745 | 1.638 |
| H22 | 0.1 | 0.1 | -0.3 | 2.036 | -4.510 | 3.070 |
| H23 | 0.3 | 0.2 | -0.2 | 0.379 | -5.586 | 1.494 |
| H24 | -0.1 | -0.1 | -0.1 | 1.243 | -4.806 | 0.082 |
| H25 | -95.8 | -20.3 | 113.6 | -2.393 | 2.903 | 0.421 |
| H26 | 0.5 | 4.3 | -3.7 | -2.525 | 4.971 | -0.957 |

Bond to hydrogen, length, relaxed length, force on H away from its neighbour:
C3–H15 1.079 1.079 0.6
C4–H16 1.081 1.081 -0.6
C6–H17 1.086 1.086 -0.5
C7–H18 1.082 1.082 0.0
C8–H19 1.096 1.096 0.0
C10–H20 1.086 1.086 0.3
C11–H21 1.077 1.077 0.4
C11–H22 1.079 1.079 -0.3
C12–H23 1.079 1.079 -0.4
C12–H24 1.078 1.078 0.1
C13–H25 0.952 1.082 150.0
C14–H26 1.079 1.079 2.0

CC(=O)C(=O)C(=O)Oc1ccccc1

Energy above the relaxed shape: 9.1 kcal/mol

| atom | Fx (kcal/mol/Å) | Fy (kcal/mol/Å) | Fz (kcal/mol/Å) | x (Å) | y (Å) | z (Å) |
| --- | --- | --- | --- | --- | --- | --- |
| C1 | -18.0 | 26.7 | -26.6 | -4.205 | -1.440 | 1.079 |
| C2 | 15.8 | 41.3 | -31.7 | -2.778 | -1.035 | 1.092 |
| O3 | -2.3 | -12.8 | 9.9 | -1.832 | -1.545 | 1.627 |
| C4 | -52.9 | -11.7 | 5.9 | -2.405 | 0.267 | 0.213 |
| O5 | 35.7 | -18.3 | 18.2 | -3.252 | 0.898 | -0.408 |
| C6 | 23.0 | 67.0 | 33.7 | -0.948 | 0.637 | 0.326 |
| O7 | -23.9 | -51.0 | -38.7 | -0.539 | 1.475 | 1.140 |
| O8 | 3.4 | -11.3 | -0.7 | -0.237 | 0.071 | -0.641 |
| C9 | 23.1 | -0.8 | 1.5 | 1.144 | 0.276 | -0.628 |
| C10 | -10.3 | 5.0 | 6.1 | 1.710 | 0.899 | -1.733 |
| C11 | 15.8 | -31.9 | 33.6 | 3.076 | 1.119 | -1.788 |
| C12 | -11.4 | 29.3 | -36.7 | 3.884 | 0.593 | -0.728 |
| C13 | 37.3 | -5.4 | 10.3 | 3.283 | 0.001 | 0.365 |
| C14 | -54.7 | 3.0 | -11.2 | 1.944 | -0.189 | 0.424 |
| H15 | -6.8 | -12.3 | 10.5 | -4.331 | -2.311 | 1.678 |
| H16 | 8.3 | 3.7 | 26.6 | -4.510 | -1.637 | 0.007 |
| H17 | 16.3 | -24.0 | -5.2 | -4.846 | -0.568 | 1.408 |
| H18 | -3.5 | 2.1 | -5.4 | 1.057 | 1.247 | -2.511 |
| H19 | 3.9 | 3.6 | -3.6 | 3.516 | 1.592 | -2.643 |
| H20 | -0.1 | -1.5 | 4.8 | 4.954 | 0.726 | -0.801 |
| H21 | 1.4 | 0.6 | -5.6 | 3.878 | -0.340 | 1.207 |
| H22 | -0.1 | -1.2 | 4.3 | 1.466 | -0.670 | 1.259 |

Bond to hydrogen, length, relaxed length, force on H away from its neighbour:
C1–H15 1.065 1.085 16.8
C1–H16 1.132 1.090 -28.1
C1–H17 1.131 1.089 -29.3
C10–H18 1.074 1.080 6.7
C11–H19 1.072 1.080 6.1
C12–H20 1.081 1.081 -0.6
C13–H21 1.086 1.080 -3.8
C14–H22 1.076 1.079 3.9

Nc1ccc([C@H]2C=CC3=CC=C[C@@H]32)cc1

Energy above the relaxed shape: 38.0 kcal/mol

| atom | Fx (kcal/mol/Å) | Fy (kcal/mol/Å) | Fz (kcal/mol/Å) | x (Å) | y (Å) | z (Å) |
| --- | --- | --- | --- | --- | --- | --- |
| N1 | 12.5 | 16.5 | 13.6 | 0.841 | 0.673 | -4.688 |
| C2 | -7.3 | 25.6 | 45.5 | 0.727 | 0.287 | -3.361 |
| C3 | -11.7 | -16.8 | -115.3 | 1.430 | 1.008 | -2.289 |
| C4 | -3.3 | -1.0 | 44.6 | 1.213 | 0.590 | -1.040 |
| C5 | -10.1 | 1.7 | 4.5 | 0.296 | -0.400 | -0.661 |
| C6 | 31.0 | 18.0 | -20.5 | 0.038 | -0.751 | 0.797 |
| C7 | -50.7 | 20.6 | 12.0 | 1.353 | -0.920 | 1.593 |
| C8 | 69.3 | 6.7 | 51.3 | 1.139 | -0.458 | 2.830 |
| C9 | -21.0 | 14.5 | 57.8 | -0.164 | 0.106 | 2.954 |
| C10 | -19.7 | 32.3 | -131.8 | -1.124 | 0.142 | 3.953 |
| C11 | 1.3 | -33.0 | 11.7 | -2.393 | 0.449 | 3.150 |
| C12 | 38.1 | 15.7 | 100.3 | -2.179 | 0.398 | 1.780 |
| C13 | -25.1 | -153.0 | 12.6 | -0.710 | 0.442 | 1.620 |
| C14 | 14.7 | -4.8 | 38.1 | -0.456 | -0.987 | -1.671 |
| C15 | -3.7 | -14.4 | -84.9 | -0.254 | -0.641 | -2.966 |
| H16 | -2.1 | -2.5 | -0.4 | 1.710 | 1.129 | -4.921 |
| H17 | -5.1 | -15.3 | -16.2 | 0.595 | -0.026 | -5.338 |
| H18 | -12.3 | -16.9 | 21.3 | 2.124 | 1.806 | -2.651 |
| H19 | 9.0 | 5.9 | 26.2 | 1.776 | 1.114 | -0.315 |
| H20 | -9.9 | 0.3 | 2.8 | -0.497 | -1.693 | 0.840 |
| H21 | 24.3 | -14.9 | -17.6 | 2.254 | -1.333 | 1.265 |
| H22 | -41.7 | -5.4 | -39.1 | 1.951 | -0.436 | 3.678 |
| H23 | 7.7 | -13.1 | 57.5 | -1.107 | 0.048 | 4.965 |
| H24 | 13.6 | 6.0 | -13.2 | -3.374 | 0.441 | 3.663 |
| H25 | -44.3 | 12.9 | -51.0 | -2.903 | 0.639 | 1.117 |
| H26 | 38.9 | 97.2 | -41.6 | -0.359 | 1.257 | 1.200 |
| H27 | -14.1 | -5.4 | -4.0 | -1.098 | -1.789 | -1.374 |
| H28 | 21.6 | 22.6 | 35.9 | -0.833 | -1.183 | -3.815 |

Bond to hydrogen, length, relaxed length, force on H away from its neighbour:
N1–H16 1.009 1.006 -2.8
N1–H17 0.986 1.007 22.8
C3–H18 1.118 1.083 -26.6
C4–H19 1.057 1.084 25.7
C6–H20 1.084 1.094 4.7
C7–H21 1.044 1.081 32.4
C8–H22 1.174 1.080 -57.2
C10–H23 1.016 1.079 58.6
C11–H24 1.107 1.081 -18.2
C12–H25 1.011 1.077 68.3
C13–H26 0.982 1.098 112.4
C14–H27 1.069 1.084 11.4
C15–H28 1.162 1.082 -47.5